Geometry, calculated (gas phase, Å, at the energy minimum)

26
C10H13NO2
H 1.73 3.57 0.20
H 2.40 -2.67 1.13
C 0.11 2.34 0.87
H 2.04 -0.36 1.60
H -1.53 0.99 1.26
H -2.29 -0.03 -2.12
C 0.95 2.33 -1.38
H 0.13 2.72 1.89
H -0.39 -1.63 -1.92
H -0.02 0.98 -2.74
H 0.66 -0.72 2.41
H 0.86 -3.00 1.98
O 0.75 -2.12 0.11
C 0.02 1.36 -1.72
H -2.67 -0.25 -0.41
C -0.89 0.87 -0.78
C 1.00 2.82 -0.07
C -1.86 -0.22 -1.14
C -0.56 -1.88 0.19
H -1.90 -2.37 -1.37
H 1.64 2.70 -2.12
C 1.42 -2.27 1.40
N 1.56 -1.07 2.14
O -1.18 -1.86 1.23
C -1.17 -1.60 -1.16
C -0.83 1.37 0.52
SMILES: NCOC(=O)CCc1ccccc1

13
C3H6FNO2
O 0.98 -0.59 -1.56
C 0.59 0.29 -0.84
H 0.45 -1.81 0.68
H -1.01 -1.68 -0.31
C -0.48 -1.27 0.55
N -1.27 -1.35 1.72
H 2.00 1.84 -1.14
H -2.16 -0.88 1.61
O -0.16 0.12 0.24
H -0.80 -0.98 2.52
F 0.39 2.60 -0.21
C 0.92 1.74 -1.13
H 0.53 1.98 -2.12
SMILES: NCOC(=O)CF